Conformers, calculated (gas phase, atoms numbered as in the SMILES, hydrogens last, from a machine-learned potential, ±0.1 kcal/mol):

CC(C)(C)c1n[nH]c(C=O)n1

conformer	shape	ΔE (kcal/mol)
1	C1-C2-C5-N6 116°; N7-C8-C9-O10 0°	0.00
2	C1-C2-C5-N6 180°; N7-C8-C9-O10 0°	0.75
3	C1-C2-C5-N6 180°; N7-C8-C9-O10 180°	6.10

CC(C)(C)c1n[nH]c(Cl)n1

conformer	shape	ΔE (kcal/mol)
1	C1-C2-C5-N6 0°	0.00
2	C1-C2-C5-N6 -179°	1.13

CC(C)(C)c1n[nH]c(S(=O)(=O)[C@@H]2CCC[C@H](NO)N2C(C)(C)C)n1

conformer	shape	ΔE (kcal/mol)
1	C1-C2-C5-N6 2°; N7-C8-S9-O10 165°; C8-S9-C12-C13 -177°; C15-C16-N17-O18 178°; C16-N17-O18-H44 -132°; hydrogen bond N7-H···O18 1.86 Å; hydrogen bond N17-H···O11 1.96 Å	0.00
2	C1-C2-C5-N6 -5°; N7-C8-S9-O10 -153°; C8-S9-C12-C13 27°; C15-C16-N17-O18 78°; C16-N17-O18-H44 -120°; S9 on C12 axial; N17 on C16 axial; C20 on N19 equatorial	3.21
3	C1-C2-C5-N6 -116°; N7-C8-S9-O10 151°; C8-S9-C12-C13 171°; C15-C16-N17-O18 71°; C16-N17-O18-H44 -119°	5.21
4	C1-C2-C5-N6 1°; N7-C8-S9-O10 -8°; C8-S9-C12-C13 170°; C15-C16-N17-O18 -46°; C16-N17-O18-H44 -94°; hydrogen bond O18-H···N24 1.89 Å	5.24
5	C1-C2-C5-N6 -122°; N7-C8-S9-O10 -36°; C8-S9-C12-C13 51°; C15-C16-N17-O18 70°; C16-N17-O18-H44 -119°	6.68